# Calculated conformers (gas phase, atoms numbered as in the SMILES, hydrogens last, ±0.4 kJ/mol)

## COC(=O)[C@@H]1[C@H]2OCS[C@@H]2CN1C(C)=O

{"conformer": "1", "shape": "C1-O2-C3-O4 4°; O2-C3-C5-C6 -113°; C11-N12-C13-C14 -1°", "energy_above_the_lowest_kj_per_mol": 0.00}
{"conformer": "2", "shape": "C1-O2-C3-O4 -5°; O2-C3-C5-C6 74°; C11-N12-C13-C14 -1°", "energy_above_the_lowest_kj_per_mol": 5.20}
{"conformer": "3", "shape": "C1-O2-C3-O4 -2°; O2-C3-C5-C6 -103°; C11-N12-C13-C14 176°", "energy_above_the_lowest_kj_per_mol": 6.18}
{"conformer": "4", "shape": "C1-O2-C3-O4 0°; O2-C3-C5-C6 71°; C11-N12-C13-C14 175°", "energy_above_the_lowest_kj_per_mol": 8.32}

## COC(=O)[C@@H]1C[C@@H](Br)[C@@H](C)[C@](Cl)(C#C[C@H](O/C=N\O)[Si](C)(C)C)C1

{"conformer": "1", "shape": "C1-O2-C3-O4 0°; O2-C3-C5-C6 -72°; C14-C15-O16-C17 61°; C15-O16-C17-N18 -172°; C17-N18-O19-H38 1°; C3 on C5 equatorial; Br8 on C7 axial; C10 on C9 equatorial; Cl12 on C11 axial; C13 on C11 equatorial", "energy_above_the_lowest_kj_per_mol": 0.00}
{"conformer": "2", "shape": "C1-O2-C3-O4 0°; O2-C3-C5-C6 -170°; C14-C15-O16-C17 63°; C15-O16-C17-N18 -169°; C17-N18-O19-H38 2°; C3 on C5 equatorial; Br8 on C7 axial; C10 on C9 equatorial; Cl12 on C11 axial; C13 on C11 equatorial", "energy_above_the_lowest_kj_per_mol": 0.68}
{"conformer": "3", "shape": "C1-O2-C3-O4 1°; O2-C3-C5-C6 -166°; C14-C15-O16-C17 -56°; C15-O16-C17-N18 -155°; C17-N18-O19-H38 -1°; C3 on C5 equatorial; Br8 on C7 axial; C10 on C9 equatorial; Cl12 on C11 axial; C13 on C11 equatorial", "energy_above_the_lowest_kj_per_mol": 4.05}
{"conformer": "4", "shape": "C1-O2-C3-O4 0°; O2-C3-C5-C6 -72°; C14-C15-O16-C17 -52°; C15-O16-C17-N18 -160°; C17-N18-O19-H38 -1°; C3 on C5 equatorial; Br8 on C7 axial; C10 on C9 equatorial; Cl12 on C11 axial; C13 on C11 equatorial", "energy_above_the_lowest_kj_per_mol": 5.34}
{"conformer": "5", "shape": "C1-O2-C3-O4 0°; O2-C3-C5-C6 65°; C14-C15-O16-C17 62°; C15-O16-C17-N18 -169°; C17-N18-O19-H38 1°; C3 on C5 equatorial; Br8 on C7 axial; C10 on C9 equatorial; Cl12 on C11 axial; C13 on C11 equatorial", "energy_above_the_lowest_kj_per_mol": 6.19}

## COC(=O)[C@@H]1C[C@@H](Br)[C@H](C)[C@@](Cl)(C#C[C@H](O/C=N/O)[Si](C)(C)C)C1

{"conformer": "1", "shape": "C1-O2-C3-O4 5°; O2-C3-C5-C6 180°; C14-C15-O16-C17 75°; C15-O16-C17-N18 2°; C17-N18-O19-H38 -179°; C3 on C5 axial; Br8 on C7 equatorial; C10 on C9 equatorial; Cl12 on C11 axial; C13 on C11 equatorial", "energy_above_the_lowest_kj_per_mol": 0.00}
{"conformer": "2", "shape": "C1-O2-C3-O4 4°; O2-C3-C5-C6 180°; C14-C15-O16-C17 143°; C15-O16-C17-N18 1°; C17-N18-O19-H38 -180°; C3 on C5 axial; Br8 on C7 equatorial; C10 on C9 equatorial; Cl12 on C11 axial; C13 on C11 equatorial", "energy_above_the_lowest_kj_per_mol": 5.74}
{"conformer": "3", "shape": "C1-O2-C3-O4 -3°; O2-C3-C5-C6 0°; C14-C15-O16-C17 145°; C15-O16-C17-N18 1°; C17-N18-O19-H38 -180°; C3 on C5 axial; Br8 on C7 equatorial; C10 on C9 equatorial; Cl12 on C11 axial; C13 on C11 equatorial", "energy_above_the_lowest_kj_per_mol": 7.82}
{"conformer": "4", "shape": "C1-O2-C3-O4 -3°; O2-C3-C5-C6 1°; C14-C15-O16-C17 143°; C15-O16-C17-N18 1°; C17-N18-O19-H38 180°; C3 on C5 axial; Br8 on C7 equatorial; C10 on C9 equatorial; Cl12 on C11 axial; C13 on C11 equatorial", "energy_above_the_lowest_kj_per_mol": 10.50}

## COC(=O)[C@@H]1C[C@@H](Br)CC[C@H](Br)N1

{"conformer": "1", "shape": "C1-O2-C3-O4 0°; O2-C3-C5-C6 -59°; hydrogen bond N13-H···O4 2.08 Å", "energy_above_the_lowest_kj_per_mol": 0.00}
{"conformer": "2", "shape": "C1-O2-C3-O4 1°; O2-C3-C5-C6 -47°; hydrogen bond N13-H···O4 2.15 Å", "energy_above_the_lowest_kj_per_mol": 21.06}
{"conformer": "3", "shape": "C1-O2-C3-O4 -1°; O2-C3-C5-C6 -77°", "energy_above_the_lowest_kj_per_mol": 21.15}
{"conformer": "4", "shape": "C1-O2-C3-O4 0°; O2-C3-C5-C6 165°", "energy_above_the_lowest_kj_per_mol": 24.95}
{"conformer": "5", "shape": "C1-O2-C3-O4 0°; O2-C3-C5-C6 156°", "energy_above_the_lowest_kj_per_mol": 28.61}